Reaction enthalpies from bond strengths, calculated (gas phase, 298.15 K, bond dissociation enthalpies in kJ/mol, from a machine-learned potential, ±2 kJ/mol):

CC(=O)c1nc(-c2ccccc2)co1 + BrBr → Brc1nc(-c2ccccc2)co1 + CC(=O)Br; broken C-C in CC(=O)c1nc(-c2ccccc2)co1 432.2, Br-Br in BrBr 192.5; formed C-Br in Brc1nc(-c2ccccc2)co1 352.4, C-Br in CC(=O)Br 290.0; ΔH 624.7 - 642.4 = -17.7 kJ/mol

CNc1cccc(S)c1 + CCl → CNc1cccc(SC)c1 + Cl; broken S-H in CNc1cccc(S)c1 334.7, C-Cl in CCl 349.7; formed S-C in CNc1cccc(SC)c1 275.2, H-Cl in Cl 431.1; ΔH 684.4 - 706.3 = -21.9 kJ/mol

CN(C)C1CCCCC1C(F)(F)F + [H][H] → FC(F)(F)C1CCCCC1 + CNC; broken C-N in CN(C)C1CCCCC1C(F)(F)F 317.6, H-H in [H][H] 435.4; formed C-H in FC(F)(F)C1CCCCC1 418.3, N-H in CNC 392.6; ΔH 753.0 - 810.9 = -57.9 kJ/mol

C=COC(C=CC#N)COC + O → C=CO + COCC(O)C=CC#N; broken C-O in C=COC(C=CC#N)COC 417.6, O-H in O 496.4; formed C-O in C=CO 458.8, O-H in COCC(O)C=CC#N 451.6; ΔH 914.0 - 910.4 = 3.6 kJ/mol